Calculated positions (Å) and forces (eV/Å, ±0.009), a distorted molecule. Atoms in the order of the SMILES, hydrogens last

CO[C@@H](C=O)/C=C\CC(C)=O:

Energy above the relaxed shape: 0.809 eV

Positions:
C1 1.102 3.229 -1.023
O2 -0.296 2.736 -0.762
C3 -0.276 1.471 -0.242
C4 -1.787 1.226 0.203
O5 -2.158 0.356 0.907
C6 0.048 0.383 -1.232
C7 0.587 -0.808 -0.997
C8 0.943 -1.345 0.412
C9 0.205 -2.663 0.542
C10 -0.857 -2.742 1.678
O11 0.447 -3.664 -0.166
H12 1.698 3.143 -0.133
H13 1.564 2.435 -1.658
H14 1.021 4.144 -1.430
H15 0.364 1.326 0.673
H16 -2.488 2.045 -0.199
H17 -0.169 0.665 -2.230
H18 0.748 -1.540 -1.762
H19 0.686 -0.637 1.209
H20 1.987 -1.549 0.341
H21 -1.330 -3.722 1.720
H22 -1.623 -1.953 1.473
H23 -0.372 -2.502 2.669

Forces:
C1 -1.226 -5.464 0.840
O2 2.141 1.725 -0.411
C3 -1.290 -1.980 1.450
C4 0.895 2.583 -1.330
O5 -0.420 -1.392 0.934
C6 0.473 0.341 0.095
C7 -0.116 -0.053 1.778
C8 -1.030 0.353 -1.611
C9 -0.425 -2.700 0.446
C10 0.486 0.948 -0.272
O11 -0.338 2.624 1.302
H12 -0.056 0.594 0.772
H13 -0.278 1.032 -0.215
H14 -0.119 2.960 -1.346
H15 -0.525 0.520 -0.631
H16 0.687 -0.857 0.287
H17 -0.276 0.129 -0.945
H18 0.040 -0.073 -0.477
H19 0.158 -0.396 -0.254
H20 0.893 -0.231 0.439
H21 0.195 0.102 -0.110
H22 0.597 -0.573 0.306
H23 -0.467 -0.193 -1.049

Bond to hydrogen, length, relaxed length, force on H away from its neighbour:
C1–H12 1.075 1.094 0.561
C1–H13 1.117 1.093 -0.727
C1–H14 1.005 1.085 3.251
C3–H15 1.126 1.096 -0.878
C4–H16 1.151 1.103 -1.129
C6–H17 1.060 1.083 0.981
C7–H18 1.071 1.084 0.397
C8–H19 1.097 1.087 -0.477
C8–H20 1.066 1.092 0.889
C10–H21 1.089 1.084 -0.181
C10–H22 1.119 1.091 -0.869
C10–H23 1.129 1.091 -1.162